Effects of one substituent (calculated, gas phase, 298.15 K, ±2 kJ/mol)

Bond dissociation enthalpy:

{"substituent": "phenyl", "molecule": "O=C(O)N1CCN(c2ccccc2)CC1", "product": "O=C(O)N1[CH]CN(c2ccccc2)CC1 + [H]", "bond_dissociation_enthalpy_kj_per_mol": 387}
{"substituent": "ethyl", "molecule": "CCN1CCN(C(=O)O)CC1", "product": "CCN1C[CH]N(C(=O)O)CC1 + [H]", "bond_dissociation_enthalpy_kj_per_mol": 395}
{"substituent": "hydroxy", "molecule": "O=C(O)N1CCN(O)CC1", "product": "O=C(O)N1[CH]CN(O)CC1 + [H]", "bond_dissociation_enthalpy_kj_per_mol": 395}
{"substituent": "benzyl", "molecule": "O=C(O)N1CCN(Cc2ccccc2)CC1", "product": "O=C(O)N1[CH]CN(Cc2ccccc2)CC1 + [H]", "bond_dissociation_enthalpy_kj_per_mol": 396}
{"substituent": "fluoro", "molecule": "O=C(O)N1CCN(F)CC1", "product": "O=C(O)N1[CH]CN(F)CC1 + [H]", "bond_dissociation_enthalpy_kj_per_mol": 396}
{"substituent": "isopropyl", "molecule": "CC(C)N1CCN(C(=O)O)CC1", "product": "CC(C)N1C[CH]N(C(=O)O)CC1 + [H]", "bond_dissociation_enthalpy_kj_per_mol": 396}
{"substituent": "methoxycarbonyl", "molecule": "COC(=O)N1CCN(C(=O)O)CC1", "product": "COC(=O)N1C[CH]N(C(=O)O)CC1 + [H]", "bond_dissociation_enthalpy_kj_per_mol": 397}
{"substituent": "carbamoyl", "molecule": "NC(=O)N1CCN(C(=O)O)CC1", "product": "NC(=O)N1C[CH]N(C(=O)O)CC1 + [H]", "bond_dissociation_enthalpy_kj_per_mol": 397}
{"substituent": "trifluoromethyl", "molecule": "O=C(O)N1CCN(C(F)(F)F)CC1", "product": "O=C(O)N1[CH]CN(C(F)(F)F)CC1 + [H]", "bond_dissociation_enthalpy_kj_per_mol": 397}
{"substituent": "cyano", "molecule": "N#CN1CCN(C(=O)O)CC1", "product": "N#CN1C[CH]N(C(=O)O)CC1 + [H]", "bond_dissociation_enthalpy_kj_per_mol": 397}
{"substituent": "methyl", "molecule": "CN1CCN(C(=O)O)CC1", "product": "CN1C[CH]N(C(=O)O)CC1 + [H]", "bond_dissociation_enthalpy_kj_per_mol": 397}
{"substituent": "H", "molecule": "O=C(O)N1CCNCC1", "product": "O=C(O)N1[CH]CNCC1 + [H]", "bond_dissociation_enthalpy_kj_per_mol": 398}
{"substituent": "chloro", "molecule": "O=C(O)N1CCN(Cl)CC1", "product": "O=C(O)N1[CH]CN(Cl)CC1 + [H]", "bond_dissociation_enthalpy_kj_per_mol": 398}
{"substituent": "acetoxy", "molecule": "CC(=O)ON1CCN(C(=O)O)CC1", "product": "CC(=O)ON1C[CH]N(C(=O)O)CC1 + [H]", "bond_dissociation_enthalpy_kj_per_mol": 398}
{"substituent": "nitro", "molecule": "O=C(O)N1CCN([N+](=O)[O-])CC1", "product": "O=C(O)N1[CH]CN([N+](=O)[O-])CC1 + [H]", "bond_dissociation_enthalpy_kj_per_mol": 399}
{"substituent": "methylthio", "molecule": "CSN1CCN(C(=O)O)CC1", "product": "CSN1C[CH]N(C(=O)O)CC1 + [H]", "bond_dissociation_enthalpy_kj_per_mol": 399}
{"substituent": "aminomethyl", "molecule": "NCN1CCN(C(=O)O)CC1", "product": "NCN1C[CH]N(C(=O)O)CC1 + [H]", "bond_dissociation_enthalpy_kj_per_mol": 399}
{"substituent": "methylsulfonyl", "molecule": "CS(=O)(=O)N1CCN(C(=O)O)CC1", "product": "CS(=O)(=O)N1C[CH]N(C(=O)O)CC1 + [H]", "bond_dissociation_enthalpy_kj_per_mol": 400}
{"substituent": "tert-butyl", "molecule": "CC(C)(C)N1CCN(C(=O)O)CC1", "product": "CC(C)(C)N1C[CH]N(C(=O)O)CC1 + [H]", "bond_dissociation_enthalpy_kj_per_mol": 411}
{"substituent": "dimethylamino", "molecule": "CN(C)N1CCN(C(=O)O)CC1", "product": "CN(C)N1C[CH]N(C(=O)O)CC1 + [H]", "bond_dissociation_enthalpy_kj_per_mol": 413}

Deprotonation enthalpy:

{"substituent": "carboxymethyl", "molecule": "C=CNC(=O)NCC(=O)O", "product": "C=C[N-]C(=O)NCC(=O)O", "deprotonation_enthalpy_kj_per_mol": 1395}
{"substituent": "cyano", "molecule": "C=CNC(=O)NC#N", "product": "C=C[N-]C(=O)NC#N", "deprotonation_enthalpy_kj_per_mol": 1404}
{"substituent": "methylsulfonyl", "molecule": "C=CNC(=O)NS(C)(=O)=O", "product": "C=C[N-]C(=O)NS(C)(=O)=O", "deprotonation_enthalpy_kj_per_mol": 1414}
{"substituent": "4-fluorophenyl", "molecule": "C=CNC(=O)Nc1ccc(F)cc1", "product": "C=C[N-]C(=O)Nc1ccc(F)cc1", "deprotonation_enthalpy_kj_per_mol": 1424}
{"substituent": "propynyl", "molecule": "C=CNC(=O)NC#CC", "product": "C=C[N-]C(=O)NC#CC", "deprotonation_enthalpy_kj_per_mol": 1457}
{"substituent": "H", "molecule": "C=CNC(N)=O", "product": "C=C[N-]C(N)=O", "deprotonation_enthalpy_kj_per_mol": 1470}